**Conformers (calculated, isolated molecules, atoms numbered as in the SMILES, hydrogens last, ±0.004 eV)**

CC(=O)OC1=C[C@H]1B(O)O

conformer,shape,ΔE (eV)
1,C1-C2-O4-C5 178°; C2-O4-C5-C6 -4°; C6-C7-B8-O9 -157°; C7-B8-O9-H16 180°; C7-B8-O10-H17 -2°,0.000
2,C1-C2-O4-C5 180°; C2-O4-C5-C6 -3°; C6-C7-B8-O9 23°; C7-B8-O9-H16 -2°; C7-B8-O10-H17 0°,0.080
3,C1-C2-O4-C5 173°; C2-O4-C5-C6 166°; C6-C7-B8-O9 19°; C7-B8-O9-H16 -2°; C7-B8-O10-H17 -1°,0.135
4,C1-C2-O4-C5 -180°; C2-O4-C5-C6 1°; C6-C7-B8-O9 -146°; C7-B8-O9-H16 180°; C7-B8-O10-H17 -179°,0.183
5,C1-C2-O4-C5 0°; C2-O4-C5-C6 1°; C6-C7-B8-O9 22°; C7-B8-O9-H16 -1°; C7-B8-O10-H17 -1°,0.271

COc1ccccc1/C=C/c1nocc1N(C)[P@](C)CF

conformer,shape,ΔE (eV)
1,C1-O2-C3-C4 -2°; C7-C8-C9-C10 -8°; C9-C10-C11-N12 -2°; C14-C15-N16-C17 -72°; C15-N16-P18-C19 53°,0.000
2,C1-O2-C3-C4 -1°; C7-C8-C9-C10 -24°; C9-C10-C11-N12 16°; C14-C15-N16-C17 19°; C15-N16-P18-C19 -159°,0.011
3,C1-O2-C3-C4 1°; C7-C8-C9-C10 17°; C9-C10-C11-N12 -174°; C14-C15-N16-C17 -102°; C15-N16-P18-C19 -126°,0.020
4,C1-O2-C3-C4 -2°; C7-C8-C9-C10 -24°; C9-C10-C11-N12 -11°; C14-C15-N16-C17 -104°; C15-N16-P18-C19 37°,0.074
5,C1-O2-C3-C4 -5°; C7-C8-C9-C10 -24°; C9-C10-C11-N12 177°; C14-C15-N16-C17 79°; C15-N16-P18-C19 -74°,0.089

COc1ccccc1/C=C\c1nocc1N(C)[P@](C)CF

conformer,shape,ΔE (eV)
1,C1-O2-C3-C4 2°; C7-C8-C9-C10 38°; C9-C10-C11-N12 -125°; C14-C15-N16-C17 36°; C15-N16-P18-C19 -148°,0.000
2,C1-O2-C3-C4 3°; C7-C8-C9-C10 34°; C9-C10-C11-N12 -132°; C14-C15-N16-C17 -136°; C15-N16-P18-C19 -118°,0.010
3,C1-O2-C3-C4 0°; C7-C8-C9-C10 46°; C9-C10-C11-N12 -133°; C14-C15-N16-C17 49°; C15-N16-P18-C19 -33°,0.028
4,C1-O2-C3-C4 0°; C7-C8-C9-C10 -43°; C9-C10-C11-N12 -87°; C14-C15-N16-C17 16°; C15-N16-P18-C19 -148°,0.047
5,C1-O2-C3-C4 2°; C7-C8-C9-C10 41°; C9-C10-C11-N12 -95°; C14-C15-N16-C17 -21°; C15-N16-P18-C19 -112°,0.057

C[Si](C)(C)C1=C[C@H](B(O)O)C1

conformer,shape,ΔE (eV)
1,C1-Si2-C5-C6 -121°; C6-C7-B8-O9 151°; C7-B8-O9-H23 178°; C7-B8-O10-H24 3°,0.000
2,C1-Si2-C5-C6 -176°; C6-C7-B8-O9 153°; C7-B8-O9-H23 -2°; C7-B8-O10-H24 4°,0.129
3,C1-Si2-C5-C6 120°; C6-C7-B8-O9 85°; C7-B8-O9-H23 -177°; C7-B8-O10-H24 176°,0.176

COC(=O)[C@H](Cn1ncnc1Cl)c1c[nH]nn1

conformer,shape,ΔE (eV)
1,C1-O2-C3-O4 -6°; O2-C3-C5-C6 -63°; C3-C5-C6-N7 -62°; C5-C6-N7-N8 78°; C3-C5-C13-C14 27°,0.000
2,C1-O2-C3-O4 -7°; O2-C3-C5-C6 -65°; C3-C5-C6-N7 -59°; C5-C6-N7-N8 80°; C3-C5-C13-C14 25°,0.000
3,C1-O2-C3-O4 4°; O2-C3-C5-C6 -177°; C3-C5-C6-N7 178°; C5-C6-N7-N8 -70°; C3-C5-C13-C14 -149°,0.045
4,C1-O2-C3-O4 -5°; O2-C3-C5-C6 -91°; C3-C5-C6-N7 57°; C5-C6-N7-N8 -94°; C3-C5-C13-C14 17°,0.057

O=C(/C=C\[C@H](O)Br)c1ccco1

conformer,shape,ΔE (eV)
1,O1-C2-C3-C4 2°; C3-C4-C5-O6 24°; C4-C5-O6-H16 -40°; O1-C2-C8-C9 0°; hydrogen bond O6-H···O1 1.66 Å,0.000
2,O1-C2-C3-C4 4°; C3-C4-C5-O6 23°; C4-C5-O6-H16 -40°; O1-C2-C8-C9 -180°; hydrogen bond O6-H···O1 1.66 Å,0.056
3,O1-C2-C3-C4 -7°; C3-C4-C5-O6 -145°; C4-C5-O6-H16 178°; O1-C2-C8-C9 1°,0.125
4,O1-C2-C3-C4 -3°; C3-C4-C5-O6 -148°; C4-C5-O6-H16 177°; O1-C2-C8-C9 180°,0.179
5,O1-C2-C3-C4 18°; C3-C4-C5-O6 -78°; C4-C5-O6-H16 77°; O1-C2-C8-C9 -1°; hydrogen bond O6-H···O1 2.03 Å,0.208